Enthalpies of homolysis (calculated, isolated molecules, 298.15 K, ±0.02 eV)

**C#Cc1cc2ccc(C(=O)OC)cc2o1**

bond: radicals formed; enthalpy of homolysis (eV)
C-C: [C]#C + COC(=O)c1ccc2c[c]oc2c1; 6.333
C-H: [C]#Cc1cc2ccc(C(=O)OC)cc2o1 + hydrogen atom ([H]); 5.504
C-H: C#Cc1[c]c2ccc(C(=O)OC)cc2o1 + hydrogen atom ([H]); 5.241
C-H: C#Cc1cc2ccc(C(=O)OC)[c]c2o1 + hydrogen atom ([H]); 5.041
C-H: C#Cc1cc2c[c]c(C(=O)OC)cc2o1 + hydrogen atom ([H]); 4.959
C-H: C#Cc1cc2[c]cc(C(=O)OC)cc2o1 + hydrogen atom ([H]); 4.940
C-C: C#Cc1cc2cc[c]cc2o1 + CO[C]=O; 4.700
C-O: C#Cc1cc2ccc([C]=O)cc2o1 + methoxy radical (C[O]); 4.359
C-H: C#Cc1cc2ccc(C(=O)O[CH2])cc2o1 + hydrogen atom ([H]); 4.302
C-O: C#Cc1cc2ccc(C([O])=O)cc2o1 + methyl radical ([CH3]); 3.801

**COCC=Cc1cccc(F)c1**

C-F: COCC=Cc1c[c]ccc1 + fluorine atom ([F]); 5.492
C-C: [CH]=CCOC + Fc1c[c]ccc1; 5.081
C-H: COCC=Cc1cc[c]c(F)c1 + hydrogen atom ([H]); 5.007
C-H: COCC=Cc1[c]c(F)ccc1 + hydrogen atom ([H]); 4.966
C-H: COCC=Cc1[c]ccc(F)c1 + hydrogen atom ([H]); 4.919
C-H: COCC=Cc1c[c]cc(F)c1 + hydrogen atom ([H]); 4.898
C-H: COC[C]=Cc1cccc(F)c1 + hydrogen atom ([H]); 4.750
C-H: COCC=[C]c1cccc(F)c1 + hydrogen atom ([H]); 4.521
C-C: [CH2]OC + [CH]=Cc1cccc(F)c1; 4.230
C-H: [CH2]OCC=Cc1cccc(F)c1 + hydrogen atom ([H]); 4.186
C-O: methyl radical ([CH3]) + [O]CC=Cc1cccc(F)c1; 3.629
C-H: CO[CH]C=Cc1cccc(F)c1 + hydrogen atom ([H]); 3.299
C-O: methoxy radical (C[O]) + [CH2]C=Cc1cccc(F)c1; 2.862

**CC(C)c1ccc(CN)s1**

C-H: CC(C)c1c[c]c(CN)s1 + hydrogen atom ([H]); 4.988
C-H: CC(C)c1[c]cc(CN)s1 + hydrogen atom ([H]); 4.986
C-C: isopropyl radical (C[CH]C) + NCc1cc[c]s1; 4.595
C-H: [CH2]C(C)c1ccc(CN)s1 + hydrogen atom ([H]); 4.420
N-H: CC(C)c1ccc(C[NH])s1 + hydrogen atom ([H]); 4.374
C-C: CC(C)c1cc[c]s1 + [CH2]N; 4.345
C-H: C[C](C)c1ccc(CN)s1 + hydrogen atom ([H]); 3.580
C-H: CC(C)c1ccc([CH]N)s1 + hydrogen atom ([H]); 3.450
C-C: methyl radical ([CH3]) + C[CH]c1ccc(CN)s1; 3.186
C-N: [CH2]c1ccc(C(C)C)s1 + amino radical ([NH2]); 3.048

**O=S1(=O)CCC=C1Cl**

C-H: O=S1(=O)CC[C]=C1Cl + hydrogen atom ([H]); 4.922
C-H: O=S1(=O)[CH]CC=C1Cl + hydrogen atom ([H]); 4.308
C-Cl: O=S1(=O)[C]=CCC1 + chlorine atom ([Cl]); 4.213
C-H: O=S1(=O)C[CH]C=C1Cl + hydrogen atom ([H]); 3.664

**C=CNC(=O)Nc1ccc(F)cc1**

C-F: C=CNC(=O)Nc1cc[c]cc1 + fluorine atom ([F]); 5.478
C-H: C=CNC(=O)Nc1c[c]c(F)cc1 + hydrogen atom ([H]); 4.994
C-H: [CH]=CNC(=O)Nc1ccc(F)cc1 + hydrogen atom ([H]); 4.893
C-H: C=CNC(=O)Nc1[c]cc(F)cc1 + hydrogen atom ([H]); 4.879
C-H: C=[C]NC(=O)Nc1ccc(F)cc1 + hydrogen atom ([H]); 4.624
C-N: C=CNC([NH])=O + Fc1cc[c]cc1; 4.532
C-N: vinyl radical ([CH]=C) + [NH]C(=O)Nc1ccc(F)cc1; 4.514
N-H: C=CNC(=O)[N]c1ccc(F)cc1 + hydrogen atom ([H]); 3.906
N-H: C=C[N]C(=O)Nc1ccc(F)cc1 + hydrogen atom ([H]); 3.817
C-N: C=CN[C]=O + [NH]c1ccc(F)cc1; 3.513
C-N: C=C[NH] + O=[C]Nc1ccc(F)cc1; 3.499

**C=C(C)C(Cl)CCO**

C-H: [CH]=C(C)C(Cl)CCO + hydrogen atom ([H]); 4.870
O-H: C=C(C)C(Cl)CC[O] + hydrogen atom ([H]); 4.558
C-H: C=C(C)C(Cl)[CH]CO + hydrogen atom ([H]); 4.348
C-C: C=[C]C(Cl)CCO + methyl radical ([CH3]); 4.311
C-C: C=[C]C + OCC[CH]Cl; 4.208
C-H: C=C(C)C(Cl)C[CH]O + hydrogen atom ([H]); 4.129
C-O: [CH2]CC(Cl)C(=C)C + hydroxyl radical ([OH]); 4.100
C-H: [CH2]C(=C)C(Cl)CCO + hydrogen atom ([H]); 3.873
C-C: [CH2]C(Cl)C(=C)C + [CH2]O; 3.782
C-H: C=C(C)[C](Cl)CCO + hydrogen atom ([H]); 3.721
C-C: C=C(C)[CH]Cl + [CH2]CO; 3.321
C-Cl: C=C(C)[CH]CCO + chlorine atom ([Cl]); 3.118